Conformers of CC(C)C/C(O)=C/C1CC1 (calculated, isolated molecules, atoms numbered as in the SMILES, hydrogens last, from a machine-learned potential, ±0.4 kJ/mol)

| conformer | shape | relative energy (kJ/mol) |
| --- | --- | --- |
| 1 | C1-C2-C4-C5 -177°; C2-C4-C5-O6 58°; C4-C5-O6-H20 -178°; C5-C7-C8-C9 -128° | 0.00 |
| 2 | C1-C2-C4-C5 -63°; C2-C4-C5-O6 -63°; C4-C5-O6-H20 -177°; C5-C7-C8-C9 -127° | 0.27 |
| 3 | C1-C2-C4-C5 -63°; C2-C4-C5-O6 83°; C4-C5-O6-H20 -177°; C5-C7-C8-C9 -56° | 5.39 |
| 4 | C1-C2-C4-C5 -178°; C2-C4-C5-O6 -89°; C4-C5-O6-H20 -179°; C5-C7-C8-C9 -128° | 5.62 |
| 5 | C1-C2-C4-C5 58°; C2-C4-C5-O6 72°; C4-C5-O6-H20 -177°; C5-C7-C8-C9 -127° | 6.49 |